**Calculated bonds broken and formed (gas phase, 298.15 K, bond dissociation enthalpies in kJ/mol, machine-learned potential, ±2 kJ/mol)**

CC(C)(C)C1CCCC(S)O1 + Cl (hydrogen chloride) → CC(C)(Cl)C1CCCC(S)O1 + C (methane): ΔH 4 kJ/mol
  broken: C-C in CC(C)(C)C1CCCC(S)O1 366, Cl-H in Cl (hydrogen chloride) 431
  formed: C-Cl in CC(C)(Cl)C1CCCC(S)O1 355, C-H in C (methane) 438